Enthalpies of isomers, calculated (isolated molecules, 298.15 K)

C10H10N6O4 (±0.3 kcal/mol)

isomer: enthalpy above the lowest of these (kcal/mol)
COC(=O)c1ncn(C(=O)N[C@@]2(C(N)=O)C[C@@H]2C#N)n1: 2.0
COC(=O)c1ncn(C(=O)N[C@@]2(C(N)=O)C[C@H]2C#N)n1: 0.0

C6H12BClFNO3 (±0.2 kcal/mol)

C[C@@H]1[C@@H](O[C@H](Cl)B(O)O)NC[C@@H]1F: 2.0
C[C@@H]1[C@@H](F)CN[C@H]1O[C@H](Cl)B(O)O: 1.7
C[C@@H]1[C@@H](F)CN[C@H]1O[C@@H](Cl)B(O)O: 0.4
C[C@@H]1[C@H](F)CN[C@@H]1O[C@H](Cl)B(O)O: 0.0

C5H6N2 (±0.17 kcal/mol)

C#C/C=C\C=N/N: 2.8
C#C/C=C/C=N\N: 2.6
C#C/C=C/C=N/N: 0.4
C#C/C=C\C=N\N: 0.0

C17H29NO4S2 (±0.3 kcal/mol)

COC(=O)N1CCC[C@@H]2[C@@H]3S[C@H](C)CCC[C@@H]3[C@H](S(C)(=O)=O)C[C@H]21: 5.8
COC(=O)N1CCC[C@@H]2[C@@H]3S[C@@H](C)CCC[C@@H]3[C@H](S(C)(=O)=O)C[C@@H]21: 1.8
COC(=O)N1CCC[C@@H]2[C@@H]3S[C@H](C)CCC[C@@H]3[C@H](S(C)(=O)=O)C[C@@H]21: 0.2
COC(=O)N1CCC[C@@H]2[C@H]3S[C@@H](C)CCC[C@H]3[C@@H](S(C)(=O)=O)C[C@H]21: 0.0

C10H14O2 (±0.2 kcal/mol)

C=C[C@@H](O/C=C\C(C)=O)C(=C)C: 1.0
C=C[C@@H](O/C=C/C(C)=O)C(=C)C: 0.0

C7H13F3 (±0.5 kcal/mol)

CC(C)(C)[C@@H](F)CC(F)F: 11.4
CCC[C@@H](C)CC(F)(F)F: 3.7
CC(C)[C@@H](C)CC(F)(F)F: 3.2
CCC(C)(C)CC(F)(F)F: 2.9
CC(C)CCCC(F)(F)F: 2.1
CCCC(C)(C)C(F)(F)F: 1.3
CC(C)C[C@@H](C)C(F)(F)F: 1.2
CC(C)(C)CCC(F)(F)F: 0.0

C10H11NO3S (±0.2 kcal/mol)

CSCO/C=C/c1ccc([N+](=O)[O-])cc1: 1.1
CSCO/C=C\c1ccc([N+](=O)[O-])cc1: 0.0

C12H18BFN2O5S (±0.3 kcal/mol)

O=S(=O)(Nc1cc(F)nc(B(O)O)c1)[C@@H]1CCCCC[C@@H]1O: 0.3
O=S(=O)(Nc1cc(F)nc(B(O)O)c1)[C@@H]1CCCCC[C@H]1O: 0.0